**Reaction enthalpies from bond strengths, computed (gas phase, 298.15 K, bond dissociation enthalpies in kcal/mol, machine-learned potential, ±0.8 kcal/mol)**

CC(C)(C)COC(=O)C(O)(c1nnsn1)c1nc(Br)cc(Br)n1 + CCl → C + CC(C)(CCl)COC(=O)C(O)(c1nnsn1)c1nc(Br)cc(Br)n1; broken H-C in CC(C)(C)COC(=O)C(O)(c1nnsn1)c1nc(Br)cc(Br)n1 102.7, C-Cl in CCl 83.6; formed H-C in C 104.7, C-Cl in CC(C)(CCl)COC(=O)C(O)(c1nnsn1)c1nc(Br)cc(Br)n1 87.0; ΔH 186.3 - 191.7 = -5.4 kcal/mol